# Electron affinities of radicals (computed, gas phase, 298.15 K, ±0.5 kcal/mol)

radical	anion	electron affinity (kcal/mol)
N[N]c1cnccc1O	N[N-]c1cnccc1O	35.9
NNc1cnccc1[O]	NNc1cnccc1[O-]	60.0